Reaction thermochemistry, calculated (isolated molecules, 298.15 K, machine-learned potential, ±3 kJ/mol):

reaction: type, ΔH (kJ/mol), ΔG (kJ/mol)
N#CCOC(=O)C(O)CN + C → CC(O)CN + N#CCOC=O: exchange of groups with methane, 35, 26
N#CCOC(=O)C(O)Cc1ccccc1 + ClCl → N#CCOC(=O)C(O)Cc1ccccc1Cl + Cl: chlorination of the aromatic ring, -123, -119
N#CCOC(=O)C(O)Cl + O → N#CCOC(=O)C(O)O + Cl: exchange of chlorine for hydroxyl, -1, 0
N#CCOC(=O)C(O)F + ClCl → N#CC(Cl)OC(=O)C(O)F + Cl: chlorination of a saturated carbon, -91, -89
N#CCOC(=O)C(O)O + ClCl → N#CCOC(=O)C(O)(O)Cl + Cl: chlorination of a saturated carbon, -128, -125
N#CCOC(=O)C(O)[N+](=O)[O-] + O → NC(=O)COC(=O)C(O)[N+](=O)[O-]: addition of water to the C≡N bond, -105, -55